Computed deprotonation enthalpies (isolated molecules, 298.15 K, ±0.5 kcal/mol):

CC(=O)CNS(=O)(=O)CC#N

ion formed: atom | deprotonation enthalpy (kcal/mol)
CC(=O)C[N-]S(=O)(=O)CC#N: N | 332.9
CC(=O)CNS(=O)(=O)[CH-]C#N: C | 334.3
CC(=O)[CH-]NS(=O)(=O)CC#N: C | 336.1
[CH2-]C(=O)CNS(=O)(=O)CC#N: C | 340.7

CC(=O)CNS(=O)(=O)CC(=O)O

CC(=O)CNS(=O)(=O)CC(=O)[O-]: O | 321.4
CC(=O)CNS(=O)(=O)[CH-]C(=O)O: C | 333.3
CC(=O)[CH-]NS(=O)(=O)CC(=O)O: C | 336.6

CC(=O)CNS(=O)(=O)CC(F)(F)F

CC(=O)C[N-]S(=O)(=O)CC(F)(F)F: N | 331.3
CC(=O)[CH-]NS(=O)(=O)CC(F)(F)F: C | 338.3
[CH2-]C(=O)CNS(=O)(=O)CC(F)(F)F: C | 342.7
CC(=O)CNS(=O)(=O)[CH-]C(F)(F)F: C | 344.7

CC(=O)CNS(=O)(=O)CC=O

CC(=O)CNS(=O)(=O)[CH-]C=O: C | 330.9
CC(=O)C[N-]S(=O)(=O)CC=O: N | 337.1
CC(=O)[CH-]NS(=O)(=O)CC=O: C | 337.3
[CH2-]C(=O)CNS(=O)(=O)CC=O: C | 344.2